**Vibrations, computed (gas phase, harmonic)**

F[C@@H]1C=C1C(F)(F)F, C4H2F4

Harmonic vibrations (cm^-1): 38, 110, 158, 304, 431, 452, 473, 536, 599, 678, 770, 814, 935, 1007, 1061, 1092, 1204, 1213, 1243, 1303, 1372, 1816, 3179, 3297
Zero-point energy: 34.4 kcal/mol
Entropy at 298.15 K (vibrations below 60 cm^-1 counted as 60): 356.1 J/(mol K)
Rotational constants (GHz): 3.782, 1.350, 1.247

F[C@@H]1C=C1C1CC1, C6H7F

Harmonic vibrations (cm^-1): 31, 141, 184, 305, 429, 482, 625, 707, 763, 803, 836, 902, 915, 955, 975, 1049, 1058, 1083, 1103, 1129, 1145, 1209, 1220, 1236, 1350, 1407, 1474, 1512, 1796, 3151, 3156, 3156, 3196, 3241, 3255, 3281
Zero-point energy: 70.4 kcal/mol
Entropy at 298.15 K (vibrations below 60 cm^-1 counted as 60): 343.2 J/(mol K)
Rotational constants (GHz): 6.899, 1.534, 1.416

F[C@@H]1C=C1C1CCC1, C7H9F

Harmonic vibrations (cm^-1): 42, 99, 142, 186, 301, 448, 484, 560, 633, 726, 774, 793, 877, 916, 939, 958, 960, 982, 1026, 1052, 1063, 1124, 1149, 1204, 1228, 1245, 1253, 1260, 1277, 1283, 1350, 1374, 1485, 1492, 1518, 1798, 3065, 3067, 3072, 3074, 3124, 3131, 3142, 3155, 3280
Zero-point energy: 88.8 kcal/mol
Entropy at 298.15 K (vibrations below 60 cm^-1 counted as 60): 365.6 J/(mol K)
Rotational constants (GHz): 5.521, 1.063, 0.997

F[C@@H]1C=C1c1ccccc1, C9H7F

Harmonic vibrations (cm^-1): 50, 90, 129, 248, 364, 410, 443, 466, 513, 617, 639, 701, 724, 746, 794, 860, 933, 940, 968, 992, 1010, 1017, 1041, 1048, 1085, 1102, 1174, 1192, 1210, 1259, 1323, 1354, 1354, 1483, 1525, 1627, 1648, 1789, 3156, 3183, 3188, 3195, 3204, 3212, 3283
Zero-point energy: 81.9 kcal/mol
Entropy at 298.15 K (vibrations below 60 cm^-1 counted as 60): 378.2 J/(mol K)
Rotational constants (GHz): 3.519, 0.785, 0.664

FCC1=C[C@@H]1C1CCC1, C8H11F

Harmonic vibrations (cm^-1): 45, 59, 113, 141, 186, 250, 326, 340, 427, 573, 633, 711, 772, 790, 795, 910, 937, 952, 970, 991, 1016, 1019, 1042, 1074, 1082, 1100, 1160, 1203, 1212, 1241, 1256, 1260, 1270, 1274, 1287, 1332, 1412, 1426, 1481, 1490, 1500, 1517, 1835, 3040, 3047, 3048, 3049, 3055, 3067, 3093, 3109, 3114, 3130, 3292
Zero-point energy: 106.4 kcal/mol
Entropy at 298.15 K (vibrations below 60 cm^-1 counted as 60): 399.2 J/(mol K)
Rotational constants (GHz): 4.405, 0.726, 0.657

FCC1=C[C@@H]1c1ccco1, C8H7FO

Harmonic vibrations (cm^-1): 39, 52, 97, 182, 184, 260, 345, 422, 548, 608, 694, 704, 742, 744, 782, 813, 874, 898, 938, 984, 1009, 1021, 1028, 1056, 1083, 1100, 1155, 1182, 1240, 1274, 1288, 1359, 1414, 1429, 1499, 1553, 1634, 1843, 3054, 3101, 3103, 3257, 3268, 3292, 3297
Zero-point energy: 80.7 kcal/mol
Entropy at 298.15 K (vibrations below 60 cm^-1 counted as 60): 397.2 J/(mol K)
Rotational constants (GHz): 3.405, 0.716, 0.658